Calculated conformers of CO[C@H]1CCC[C@@]2(N(C)C)NCC[C@]12N (isolated molecules, atoms numbered as in the SMILES, hydrogens last, from a machine-learned potential, ±0.1 kcal/mol)

conformer: shape, ΔE (kcal/mol)
1: C1-O2-C3-C4 68°; C6-C7-N8-C9 -174°; C13-C14-N15-H37 -64°; O2 on C3 equatorial; N8 on C7 axial; N11 on C7 equatorial; C13 on C14 equatorial; N15 on C14 axial, 0.00
2: C1-O2-C3-C4 76°; C6-C7-N8-C9 52°; C13-C14-N15-H37 -178°; O2 on C3 equatorial; N8 on C7 axial; N11 on C7 equatorial; C13 on C14 equatorial; N15 on C14 axial, 1.35
3: C1-O2-C3-C4 147°; C6-C7-N8-C9 -86°; C13-C14-N15-H37 178°; O2 on C3 equatorial; N8 on C7 axial; N11 on C7 equatorial; C13 on C14 equatorial; N15 on C14 axial, 1.41
4: C1-O2-C3-C4 75°; C6-C7-N8-C9 -176°; C13-C14-N15-H37 -180°; O2 on C3 equatorial; N8 on C7 axial; N11 on C7 equatorial; C13 on C14 equatorial; N15 on C14 axial, 1.96
5: C1-O2-C3-C4 76°; C6-C7-N8-C9 84°; C13-C14-N15-H37 -179°; O2 on C3 equatorial; N8 on C7 axial; N11 on C7 equatorial; C13 on C14 equatorial; N15 on C14 axial, 2.08